**Computed acidities (gas phase, 298.15 K, ±0.02 eV)**

O=C(O)CCCS

| ion formed | atom | deprotonation enthalpy (eV) |
| --- | --- | --- |
| O=C(O)CCC[S-] | S | 14.566 |
| O=C([O-])CCCS | O | 14.704 |
| O=C(O)[CH-]CCS | C | 15.724 |

CCCCC(=O)OC

| ion formed | atom | deprotonation enthalpy (eV) |
| --- | --- | --- |
| CCC[CH-]C(=O)OC | C | 16.106 |